Bond dissociation enthalpies of O=COCCS, computed (gas phase, 298.15 K, from a machine-learned potential, ±0.018 eV)

{"bond": "C-S", "radicals_formed": "[CH2]COC=O + [SH]", "bond_dissociation_enthalpy_ev": 3.273}
{"bond": "C-C", "radicals_formed": "[CH2]OC=O + [CH2]S", "bond_dissociation_enthalpy_ev": 3.623}
{"bond": "S-H", "radicals_formed": "O=COCC[S] + [H]", "bond_dissociation_enthalpy_ev": 3.790}
{"bond": "C-O", "radicals_formed": "[O]C=O + [CH2]CS", "bond_dissociation_enthalpy_ev": 3.947}
{"bond": "C-H", "radicals_formed": "O=COC[CH]S + [H]", "bond_dissociation_enthalpy_ev": 4.028}
{"bond": "C-H", "radicals_formed": "O=CO[CH]CS + [H]", "bond_dissociation_enthalpy_ev": 4.219}
{"bond": "C-H", "radicals_formed": "O=[C]OCCS + [H]", "bond_dissociation_enthalpy_ev": 4.306}
{"bond": "C-O", "radicals_formed": "[CH]=O + [O]CCS", "bond_dissociation_enthalpy_ev": 4.325}